## Bonds broken and formed (computed, gas phase, 298.15 K, bond dissociation enthalpies in kcal/mol, ±0.6 kcal/mol)

CS(=O)(=O)c1ccc(-c2ccco2)s1 + BrBr -> Brc1ccco1 + CS(=O)(=O)c1ccc(Br)s1; broken C-C in CS(=O)(=O)c1ccc(-c2ccco2)s1 131.9, Br-Br in BrBr 46.0; formed C-Br in Brc1ccco1 85.9, C-Br in CS(=O)(=O)c1ccc(Br)s1 83.0; ΔH 177.9 - 168.9 = 9.0 kcal/mol